# Conformers of O=C[C@H]1CC[C@H](NCc2ccncc2)C[C@@H]1SCC(F)(F)F, calculated (isolated molecules, atoms numbered as in the SMILES, hydrogens last, ±0.1 kcal/mol)

conformer	shape	energy above the lowest (kcal/mol)
1	O1-C2-C3-C4 -102°; C5-C6-N7-C8 78°; C6-N7-C8-C9 179°; N7-C8-C9-C10 -137°; C15-C16-S17-C18 126°; C2 on C3 equatorial; N7 on C6 equatorial; S17 on C16 equatorial	0.00
2	O1-C2-C3-C4 112°; C5-C6-N7-C8 71°; C6-N7-C8-C9 55°; N7-C8-C9-C10 -108°; C15-C16-S17-C18 -93°; C2 on C3 equatorial; N7 on C6 equatorial; S17 on C16 equatorial	1.95
3	O1-C2-C3-C4 -103°; C5-C6-N7-C8 -55°; C6-N7-C8-C9 -178°; N7-C8-C9-C10 42°; C15-C16-S17-C18 127°; C2 on C3 equatorial; N7 on C6 equatorial; S17 on C16 equatorial	1.97
4	O1-C2-C3-C4 -101°; C5-C6-N7-C8 177°; C6-N7-C8-C9 -64°; N7-C8-C9-C10 -47°; C15-C16-S17-C18 130°; C2 on C3 equatorial; N7 on C6 equatorial; S17 on C16 equatorial	2.68
5	O1-C2-C3-C4 -9°; C5-C6-N7-C8 -53°; C6-N7-C8-C9 -176°; N7-C8-C9-C10 -143°; C15-C16-S17-C18 76°; C2 on C3 equatorial; N7 on C6 equatorial; S17 on C16 equatorial	4.11